## Calculated conformers of O=C(Nc1ccccc1C(F)(F)F)[C@@H]1CCN[C@@H]2CS[C@@H](O)C[C@H]21 (gas phase, atoms numbered as in the SMILES, hydrogens last, ±0.4 kJ/mol)

conformer,shape,energy above the lowest (kJ/mol)
1,O1-C2-N3-C4 -1°; C2-N3-C4-C5 -1°; C8-C9-C10-F11 120°; O1-C2-C14-C15 -108°; S20-C21-O22-H40 -61°; C2 on C14 equatorial; C19 on C18 equatorial; C23 on C24 equatorial; N17 on C18 equatorial; O22 on C21 equatorial; C14 on C24 equatorial,0.0
2,O1-C2-N3-C4 4°; C2-N3-C4-C5 -26°; C8-C9-C10-F11 -4°; O1-C2-C14-C15 61°; S20-C21-O22-H40 174°; C2 on C14 equatorial; C19 on C18 equatorial; C23 on C24 equatorial; N17 on C18 equatorial; O22 on C21 equatorial; C14 on C24 equatorial,3.9
3,O1-C2-N3-C4 -5°; C2-N3-C4-C5 25°; C8-C9-C10-F11 5°; O1-C2-C14-C15 91°; S20-C21-O22-H40 -60°,18.9
4,O1-C2-N3-C4 -3°; C2-N3-C4-C5 -10°; C8-C9-C10-F11 -123°; O1-C2-C14-C15 82°; S20-C21-O22-H40 -179°,22.4
5,O1-C2-N3-C4 -5°; C2-N3-C4-C5 30°; C8-C9-C10-F11 4°; O1-C2-C14-C15 91°; S20-C21-O22-H40 -43°,27.0